Bonds broken and formed, calculated (isolated molecules, 298.15 K, bond dissociation enthalpies in kJ/mol, machine-learned potential, ±2 kJ/mol)

C=CCC=CC(=O)CCc1ccccc1 + O → C=CCC=CC(=O)CO + Cc1ccccc1; broken C-C in C=CCC=CC(=O)CCc1ccccc1 307, O-H in O 496; formed C-O in C=CCC=CC(=O)CO 381, C-H in Cc1ccccc1 375; ΔH 803 - 756 = 47 kJ/mol

C=CCC(C#N)S(C)(=O)=O + [H][H] → C=C + CC(C#N)S(C)(=O)=O; broken C-C in C=CCC(C#N)S(C)(=O)=O 422, H-H in [H][H] 435; formed C-H in C=C 462, C-H in CC(C#N)S(C)(=O)=O 428; ΔH 857 - 890 = -33 kJ/mol

COc1c[nH]c(SC)n1 + F → CF + COc1c[nH]c(S)n1; broken C-S in COc1c[nH]c(SC)n1 245, F-H in F 570; formed C-F in CF 461, S-H in COc1c[nH]c(S)n1 297; ΔH 815 - 758 = 57 kJ/mol